Computed positions (Å) and forces (kcal/mol/Å, ±0.2), a distorted molecule. Atoms in the order of the SMILES, hydrogens last

N/N=C/C=C\B(O)O

Energy above the relaxed shape: 4.2 kcal/mol

atom x y z Fx Fy Fz
N1 -2.408 -1.266 0.790 15.9 22.6 0.1
N2 -1.236 -0.562 0.435 -20.9 -26.6 -22.0
C3 -0.620 0.082 1.337 11.9 1.6 -20.9
C4 0.645 0.761 1.130 15.2 -12.2 -52.1
C5 1.468 0.831 0.021 -37.1 -6.6 38.6
B6 1.306 0.211 -1.390 -0.2 -5.0 -21.5
O7 0.269 -0.548 -1.863 13.4 9.4 11.3
O8 2.348 0.506 -2.239 -8.3 -8.7 -7.7
H9 -3.004 -1.336 -0.037 6.6 4.3 13.2
H10 -2.855 -0.760 1.560 -6.0 -9.6 -8.8
H11 -1.028 0.149 2.302 -13.8 1.6 33.9
H12 0.953 1.236 2.006 14.8 20.2 28.4
H13 2.349 1.416 0.181 10.4 5.5 0.4
H14 -0.366 -0.678 -1.135 -5.4 -1.7 -0.6
H15 2.184 0.083 -3.095 3.5 5.3 7.6

Bond to hydrogen, length, relaxed length, force on H away from its neighbour:
N1–H9 1.022 1.007 -14.8
N1–H10 1.024 1.013 -8.7
C3–H11 1.050 1.092 36.6
C4–H12 1.043 1.084 37.4
C5–H13 1.070 1.085 11.6
O7–H14 0.975 0.977 3.3
O8–H15 0.969 0.961 -9.6